Enthalpies of homolysis, computed (gas phase, 298.15 K, some bonds left out, ±2 kJ/mol)

**ON1CCN(Cc2ccccc2)CC1**

| bond | radicals formed | enthalpy of homolysis (kJ/mol) |
| --- | --- | --- |
| N-O | hydroxyl radical ([OH]) + c1ccc(CN2CC[N]CC2)cc1 | 265.8 |
| C-N | ON1CC[N]CC1 + benzyl radical ([CH2]c1ccccc1) | 291.3 |
| C-C | [CH2]N1CCN(O)CC1 + phenyl radical ([c]1ccccc1) | 400.5 |
| O-H | [O]N1CCN(Cc2ccccc2)CC1 + hydrogen atom ([H]) | 313.9 |
| C-H | ON1[CH]CN(Cc2ccccc2)CC1 + hydrogen atom ([H]) | 403.5 |
| C-H | ON1C[CH]N(Cc2ccccc2)CC1 + hydrogen atom ([H]) | 395.7 |
| C-H | ON1CCN([CH]c2ccccc2)CC1 + hydrogen atom ([H]) | 354.7 |
| C-H | ON1CCN(Cc2[c]cccc2)CC1 + hydrogen atom ([H]) | 471.1 |
| C-H | ON1CCN(Cc2c[c]ccc2)CC1 + hydrogen atom ([H]) | 470.7 |
| C-H | ON1CCN(Cc2cc[c]cc2)CC1 + hydrogen atom ([H]) | 471.9 |

**ON1CCN(O)CC1**

| bond | radicals formed | enthalpy of homolysis (kJ/mol) |
| --- | --- | --- |
| N-O | hydroxyl radical ([OH]) + ON1CC[N]CC1 | 262.8 |
| O-H | [O]N1CCN(O)CC1 + hydrogen atom ([H]) | 315.4 |
| C-H | ON1[CH]CN(O)CC1 + hydrogen atom ([H]) | 402.6 |

**SN1CCN(Cc2ccccc2)CC1**

| bond | radicals formed | enthalpy of homolysis (kJ/mol) |
| --- | --- | --- |
| N-S | sulfanyl radical ([SH]) + c1ccc(CN2CC[N]CC2)cc1 | 265.4 |
| C-N | SN1CC[N]CC1 + benzyl radical ([CH2]c1ccccc1) | 294.5 |
| C-C | [CH2]N1CCN(S)CC1 + phenyl radical ([c]1ccccc1) | 401.1 |
| S-H | [S]N1CCN(Cc2ccccc2)CC1 + hydrogen atom ([H]) | 295.9 |
| C-H | SN1[CH]CN(Cc2ccccc2)CC1 + hydrogen atom ([H]) | 396.7 |
| C-H | SN1C[CH]N(Cc2ccccc2)CC1 + hydrogen atom ([H]) | 391.9 |
| C-H | SN1CCN([CH]c2ccccc2)CC1 + hydrogen atom ([H]) | 355.1 |
| C-H | SN1CCN(Cc2[c]cccc2)CC1 + hydrogen atom ([H]) | 471.5 |
| C-H | SN1CCN(Cc2c[c]ccc2)CC1 + hydrogen atom ([H]) | 470.5 |
| C-H | SN1CCN(Cc2cc[c]cc2)CC1 + hydrogen atom ([H]) | 471.9 |

**SN1CCN(Cl)CC1**

| bond | radicals formed | enthalpy of homolysis (kJ/mol) |
| --- | --- | --- |
| N-S | sulfanyl radical ([SH]) + ClN1CC[N]CC1 | 259.2 |
| Cl-N | SN1CC[N]CC1 + chlorine atom ([Cl]) | 242.3 |
| S-H | [S]N1CCN(Cl)CC1 + hydrogen atom ([H]) | 293.0 |
| C-H | SN1[CH]CN(Cl)CC1 + hydrogen atom ([H]) | 394.3 |